One bond to hydrogen stretched or pressed: calculated positions (Å) and forces (eV/Å, ±0.009); atoms in the order of the SMILES, hydrogens last

molecule,bond,relaxed length (Å),length (Å),"force on H, away from its neighbour (eV/Å)",energy above the relaxed shape (eV)
C=CCC[C@H](O)[C@@H](O)[S@](C)=O,C7–H21,1.09,1.31,-3.85,0.52
C=Cn1ccc(=O)cc1,C1–H11,1.08,1.40,-4.93,1.07

**C=CCC[C@H](O)[C@@H](O)[S@](C)=O**

25
positions, forces
C 0.75 3.03 0.48 -0.04 -0.01 0.02
C 1.22 2.02 1.23 0.02 0.01 -0.01
C 0.37 1.14 2.09 -0.02 -0.01 0.02
C 0.32 -0.30 1.56 0.03 0.03 -0.02
C -0.42 -0.39 0.23 0.20 -0.03 0.07
O -1.78 -0.04 0.46 0.01 -0.04 0.00
C -0.39 -1.81 -0.34 2.95 -1.42 0.00
O -1.22 -2.66 0.39 0.27 0.01 -0.17
S -0.97 -1.80 -2.09 0.17 -0.10 0.02
C 0.52 -1.13 -2.83 0.02 -0.01 -0.03
O -2.00 -0.72 -2.18 0.02 0.01 0.04
H -0.30 3.27 0.48 0.01 0.00 0.00
H 1.41 3.62 -0.13 0.02 0.02 -0.01
H 2.28 1.80 1.20 0.00 0.00 0.00
H 0.77 1.12 3.10 -0.01 0.00 -0.02
H -0.64 1.53 2.14 0.00 0.01 0.00
H 1.33 -0.68 1.42 -0.02 0.00 -0.01
H -0.18 -0.95 2.28 -0.01 -0.02 0.02
H 0.03 0.31 -0.48 -0.01 -0.01 -0.01
H -2.18 0.01 -0.42 -0.01 0.01 -0.01
H 0.82 -2.32 -0.35 -3.55 1.49 0.06
H -1.95 -2.10 0.70 0.00 0.07 0.04
H 1.33 -1.85 -2.71 -0.03 0.02 0.00
H 0.78 -0.18 -2.37 -0.01 -0.01 0.01
H 0.30 -0.99 -3.88 -0.01 0.00 0.00

**C=Cn1ccc(=O)cc1**

16
positions, forces
C 1.83 1.00 1.88 3.63 -0.34 2.35
C 1.52 -0.01 1.07 0.37 -0.11 0.19
N 0.41 -0.11 0.22 -0.08 0.06 -0.01
C -0.55 0.88 0.14 -0.01 -0.01 -0.01
C -1.62 0.78 -0.68 0.01 0.02 0.01
C -1.83 -0.39 -1.53 -0.05 -0.02 -0.04
O -2.79 -0.51 -2.28 0.05 0.00 0.03
C -0.79 -1.40 -1.39 -0.01 0.00 0.00
C 0.25 -1.23 -0.55 0.01 -0.02 0.00
H 1.23 1.89 1.99 0.20 0.06 0.18
H 3.00 0.91 2.65 -4.11 0.32 -2.70
H 2.16 -0.88 1.01 -0.02 0.00 -0.01
H -0.38 1.74 0.76 0.00 0.01 0.01
H -2.34 1.58 -0.72 0.00 0.00 0.00
H -0.87 -2.31 -1.98 0.00 0.01 0.01
H 1.03 -1.98 -0.43 0.01 0.00 0.00